Computed geometry of C#C[C@H]1O[C@@H]1C#N, C5H3NO (gas phase, Å, at the energy minimum):

10
C#C[C@H]1O[C@@H]1C#N
C -0.438 1.601 -2.068
C -0.030 0.794 -1.273
C 0.454 -0.188 -0.337
O 1.217 0.291 0.774
C -0.079 -0.225 1.037
C -0.134 -1.486 1.749
N -0.195 -2.494 2.312
H -0.794 2.317 -2.766
H 0.820 -1.116 -0.757
H -0.821 0.506 1.328

Rotational constants (GHz): 10.409, 1.427, 1.336